**Computed enthalpies of isomers (isolated molecules, 298.15 K, from a machine-learned potential, ±0.015 eV)**

C13H14N2O:

isomer,ΔH relative to the lowest isomer listed (eV)
O/N=C\c1cccc(CCc2ccc[nH]2)c1,0.094
O/N=C/c1cccc(CCc2ccc[nH]2)c1,0.000

C8H10BrN:

isomer,ΔH relative to the lowest isomer listed (eV)
CC(C)c1ccc(Br)nc1,0.253
CC(C)c1ccnc(Br)c1,0.221
CCc1cc(N)cc(Br)c1,0.000